Computed forces (±9 meV/Å), one bond to hydrogen stretched or pressed. Atoms in the order of the SMILES, hydrogens last

| molecule | bond | relaxed length (Å) | length (Å) | force on H, away from its neighbour (meV/Å) | energy above the relaxed shape (meV) |
| --- | --- | --- | --- | --- | --- |
| CC(=O)N/C=C\C(=O)CC#N | C9–H18 | 1.090 | 1.307 | -3963 | 527 |
| Cc1ccc(C[C@H](N=O)C(C)(C)C)cc1 | C4–H20 | 1.084 | 1.300 | -4113 | 549 |
| CP(C)[C@H](C=O)/C=C/[C@H]1CO1 | C3–H15 | 1.089 | 1.416 | -4500 | 994 |
| COP(=O)(OC)OC(C)C | C10–H23 | 1.088 | 1.002 | 3723 | 148 |